# Heats of reaction (computed, isolated molecules, 298.15 K, ±2 kJ/mol)

reaction                                                                        type                                           reaction enthalpy (kJ/mol)  Gibbs energy of reaction (kJ/mol)  log10 K
C=C(C)C=CC=CCO + C (methane) = C=CC (propene) + CC=CC=CCO                       exchange of groups with methane                41                          30                                 -5.3
C=C(C)C=CC=CCO + ClCl (chlorine) = C=C(C)C=CC=CC(O)Cl + Cl (hydrogen chloride)  chlorination of a saturated carbon             -139                        -136                               23.8
C=C(C)C=CC=CCO + BrBr (bromine) = C=C(C)C(Br)C(Br)C=CCO                         addition of bromine to the C=C bond            -86                         -38                                6.6
C=C(C)C=CC=CCO + Br (hydrogen bromide) = C=C(C)C=CCC(Br)CO                      addition of hydrogen bromide to the C=C bond   -60                         -12                                2.1
C=C(C)C=CC=CCO + C (methane) = C=CC(=C)C (isoprene) + CC=CCO                    exchange of groups with methane                39                          31                                 -5.4
C=C(C)C=CC=CCO + Br (hydrogen bromide) = C=C(C)C(Br)CC=CCO                      addition of hydrogen bromide to the C=C bond   -35                         9                                  -1.6
C=C(C)C=CC=CCO + O (water) = C=C(C)C=CC(O)CCO                                   addition of water to the C=C bond              -31                         18                                 -3.2
C=C(C)C=CC=CCO + C=CC=C (1,3-butadiene) = C=C(C)C1CC=CCC1C=CCO                  Diels-Alder reaction with 1,3-butadiene        -123                        -62                                10.8
C=CC=CC(=O)O + O (water) = CC(O)C=CC(=O)O                                       addition of water to the C=C bond              -32                         15                                 -2.5
C=CC=CC(=O)O + C (methane) = C=CC=C (1,3-butadiene) + CC(=O)O (acetic acid)     exchange of groups with methane                23                          14                                 -2.5
C=CC=CC(=O)O + Br (hydrogen bromide) = O=C(O)C=CCCBr                            addition of hydrogen bromide to the C=C bond   -51                         -9                                 1.5
C=CC=CC(=O)O + CN (methylamine) = C=CC=CC(=O)NC + O (water)                     condensation of the acid with methylamine      -27                         -26                                4.5
C=CC=CC(=O)O + [H][H] (hydrogen) = C=CCCC(=O)O                                  hydrogenation of the C=C bond                  -99                         -63                                11.1
C=CC=CC(=O)O + BrBr (bromine) = O=C(O)C=CC(Br)CBr                               addition of bromine to the C=C bond            -99                         -53                                9.2
C=CC=CC(=O)O + Cl (hydrogen chloride) = C=CCC(Cl)C(=O)O                         addition of hydrogen chloride to the C=C bond  -22                         22                                 -3.8
C=CC=CC(=O)O = C=CC=C (1,3-butadiene) + O=C=O (carbon dioxide)                  loss of carbon dioxide                         -16                         -57                                10.0